# Calculated conformers (gas phase, atoms numbered as in the SMILES, hydrogens last, from a machine-learned potential, ±0.4 kJ/mol)

## c1ccc2c(CN[C@@H]3C[C@H]4CCCCCC[C@H]4O3)nccc2c1

conformer	shape	ΔE (kJ/mol)
1	C4-C5-C6-N7 -170°; C5-C6-N7-C8 77°; C6-N7-C8-C9 -180°	0.0
2	C4-C5-C6-N7 -133°; C5-C6-N7-C8 76°; C6-N7-C8-C9 67°	4.1
3	C4-C5-C6-N7 -164°; C5-C6-N7-C8 -164°; C6-N7-C8-C9 177°	13.9
4	C4-C5-C6-N7 64°; C5-C6-N7-C8 70°; C6-N7-C8-C9 -177°	14.3

## c1ccc2c(CNC3CCCC3)cccc2c1

conformer	shape	ΔE (kJ/mol)
1	C4-C5-C6-N7 -73°; C5-C6-N7-C8 -60°; C6-N7-C8-C9 174°	0.0
2	C4-C5-C6-N7 -73°; C5-C6-N7-C8 -60°; C6-N7-C8-C9 -75°	0.1
3	C4-C5-C6-N7 63°; C5-C6-N7-C8 67°; C6-N7-C8-C9 157°	1.4
4	C4-C5-C6-N7 -68°; C5-C6-N7-C8 -176°; C6-N7-C8-C9 -180°	1.7
5	C4-C5-C6-N7 -66°; C5-C6-N7-C8 -174°; C6-N7-C8-C9 -179°	2.8

## c1ccc2c(CNc3c[nH]c4c3NCC4)cccc2c1

conformer	shape	ΔE (kJ/mol)
1	C4-C5-C6-N7 -173°; C5-C6-N7-C8 81°; C6-N7-C8-C9 -13°	0.0
2	C4-C5-C6-N7 -75°; C5-C6-N7-C8 166°; C6-N7-C8-C9 11°	0.6
3	C4-C5-C6-N7 -174°; C5-C6-N7-C8 84°; C6-N7-C8-C9 160°	1.5
4	C4-C5-C6-N7 -68°; C5-C6-N7-C8 -180°; C6-N7-C8-C9 117°	2.5
5	C4-C5-C6-N7 178°; C5-C6-N7-C8 -69°; C6-N7-C8-C9 -8°	2.9

## c1ccc2c(COC3CCCCC3)cccc2c1

conformer	shape	ΔE (kJ/mol)
1	C4-C5-C6-O7 -60°; C5-C6-O7-C8 -59°; C6-O7-C8-C9 166°; O7 on C8 equatorial	0.0
2	C4-C5-C6-O7 70°; C5-C6-O7-C8 179°; C6-O7-C8-C9 -159°; O7 on C8 equatorial	5.3
3	C4-C5-C6-O7 -179°; C5-C6-O7-C8 175°; C6-O7-C8-C9 75°; O7 on C8 equatorial	5.3
4	C4-C5-C6-O7 66°; C5-C6-O7-C8 -176°; C6-O7-C8-C9 -78°; O7 on C8 equatorial	5.4
5	C4-C5-C6-O7 57°; C5-C6-O7-C8 90°; C6-O7-C8-C9 165°; O7 on C8 equatorial	6.5

## c1ccc2c(COc3cccc4nn[nH]c34)cccc2c1

conformer	shape	ΔE (kJ/mol)
1	C4-C5-C6-O7 64°; C5-C6-O7-C8 63°; C6-O7-C8-C9 78°	0.0
2	C4-C5-C6-O7 -69°; C5-C6-O7-C8 177°; C6-O7-C8-C9 2°	1.4
3	C4-C5-C6-O7 -179°; C5-C6-O7-C8 -180°; C6-O7-C8-C9 -1°	6.4

## c1ccc2c(CS[C@@H]3CC[C@@H]4CCCCCN[C@@H]43)cccc2c1

conformer	shape	ΔE (kJ/mol)
1	C4-C5-C6-S7 -70°; C5-C6-S7-C8 -53°; C6-S7-C8-C9 -154°	0.0
2	C4-C5-C6-S7 70°; C5-C6-S7-C8 55°; C6-S7-C8-C9 -173°	11.4
3	C4-C5-C6-S7 -161°; C5-C6-S7-C8 65°; C6-S7-C8-C9 176°	12.5
4	C4-C5-C6-S7 62°; C5-C6-S7-C8 69°; C6-S7-C8-C9 38°	13.9
5	C4-C5-C6-S7 -68°; C5-C6-S7-C8 -53°; C6-S7-C8-C9 -67°	14.1